Enthalpies of homolysis (calculated, gas phase, 298.15 K, machine-learned potential, ±0.5 kcal/mol)

Nc1cccc(S)c1

| bond | radicals formed | enthalpy of homolysis (kcal/mol) |
| --- | --- | --- |
| C-N | amino radical, [NH2] + Sc1c[c]ccc1 | 104.3 |
| C-S | Nc1c[c]ccc1 + sulfanyl radical, [SH] | 87.7 |
| N-H | [NH]c1cccc(S)c1 + hydrogen atom, [H] | 91.3 |
| C-H | Nc1[c]ccc(S)c1 + hydrogen atom, [H] | 113.9 |
| C-H | Nc1c[c]cc(S)c1 + hydrogen atom, [H] | 112.4 |
| C-H | Nc1cc[c]c(S)c1 + hydrogen atom, [H] | 113.9 |
| S-H | Nc1cccc([S])c1 + hydrogen atom, [H] | 80.3 |
| C-H | Nc1[c]c(S)ccc1 + hydrogen atom, [H] | 113.5 |

Nc1cccc([N+](=O)[O-])c1

| bond | radicals formed | enthalpy of homolysis (kcal/mol) |
| --- | --- | --- |
| C-N | amino radical, [NH2] + O=[N+]([O-])c1c[c]ccc1 | 105.5 |
| N-H | [NH]c1cccc([N+](=O)[O-])c1 + hydrogen atom, [H] | 93.1 |
| C-H | Nc1[c]ccc([N+](=O)[O-])c1 + hydrogen atom, [H] | 113.8 |
| C-H | Nc1c[c]cc([N+](=O)[O-])c1 + hydrogen atom, [H] | 113.3 |
| C-H | Nc1cc[c]c([N+](=O)[O-])c1 + hydrogen atom, [H] | 116.5 |
| C-H | Nc1[c]c([N+](=O)[O-])ccc1 + hydrogen atom, [H] | 116.1 |
| C-N | Nc1c[c]ccc1 + O=[N+][O-] | 74.0 |

Nc1cccc([SiH3])c1

| bond | radicals formed | enthalpy of homolysis (kcal/mol) |
| --- | --- | --- |
| C-N | amino radical, [NH2] + [SiH3]c1c[c]ccc1 | 104.0 |
| C-Si | Nc1c[c]ccc1 + [SiH3] | 97.7 |
| N-H | [NH]c1cccc([SiH3])c1 + hydrogen atom, [H] | 91.2 |
| C-H | Nc1[c]ccc([SiH3])c1 + hydrogen atom, [H] | 113.0 |
| C-H | Nc1c[c]cc([SiH3])c1 + hydrogen atom, [H] | 112.2 |
| C-H | Nc1cc[c]c([SiH3])c1 + hydrogen atom, [H] | 112.4 |
| Si-H | Nc1cccc([SiH2])c1 + hydrogen atom, [H] | 90.1 |
| C-H | Nc1[c]c([SiH3])ccc1 + hydrogen atom, [H] | 111.6 |

O=C(O)Cc1cccc([N+](=O)[O-])c1

| bond | radicals formed | enthalpy of homolysis (kcal/mol) |
| --- | --- | --- |
| C-O | O=[C]Cc1cccc([N+](=O)[O-])c1 + hydroxyl radical, [OH] | 108.9 |
| C-C | O=[C]O + [CH2]c1cccc([N+](=O)[O-])c1 | 79.4 |
| C-C | [CH2]C(=O)O + O=[N+]([O-])c1c[c]ccc1 | 98.4 |
| O-H | [O]C(=O)Cc1cccc([N+](=O)[O-])c1 + hydrogen atom, [H] | 109.7 |
| C-H | O=C(O)[CH]c1cccc([N+](=O)[O-])c1 + hydrogen atom, [H] | 84.7 |
| C-H | O=C(O)Cc1[c]ccc([N+](=O)[O-])c1 + hydrogen atom, [H] | 113.3 |
| C-H | O=C(O)Cc1c[c]cc([N+](=O)[O-])c1 + hydrogen atom, [H] | 113.6 |
| C-H | O=C(O)Cc1cc[c]c([N+](=O)[O-])c1 + hydrogen atom, [H] | 115.5 |
| C-H | O=C(O)Cc1[c]c([N+](=O)[O-])ccc1 + hydrogen atom, [H] | 115.2 |
| C-N | O=C(O)Cc1c[c]ccc1 + O=[N+][O-] | 73.3 |

O=C(O)c1cccc(-c2ccccc2)c1

| bond | radicals formed | enthalpy of homolysis (kcal/mol) |
| --- | --- | --- |
| C-O | O=[C]c1cccc(-c2ccccc2)c1 + hydroxyl radical, [OH] | 109.6 |
| C-C | O=[C]O + [c]1cccc(-c2ccccc2)c1 | 106.8 |
| C-C | O=C(O)c1c[c]ccc1 + phenyl radical, [c]1ccccc1 | 118.3 |
| O-H | [O]C(=O)c1cccc(-c2ccccc2)c1 + hydrogen atom, [H] | 109.4 |
| C-H | O=C(O)c1[c]ccc(-c2ccccc2)c1 + hydrogen atom, [H] | 114.2 |
| C-H | O=C(O)c1c[c]cc(-c2ccccc2)c1 + hydrogen atom, [H] | 113.0 |
| C-H | O=C(O)c1cc[c]c(-c2ccccc2)c1 + hydrogen atom, [H] | 112.6 |
| C-H | O=C(O)c1cccc(-c2[c]cccc2)c1 + hydrogen atom, [H] | 112.4 |
| C-H | O=C(O)c1cccc(-c2c[c]ccc2)c1 + hydrogen atom, [H] | 112.7 |
| C-H | O=C(O)c1cccc(-c2cc[c]cc2)c1 + hydrogen atom, [H] | 113.0 |
| C-H | O=C(O)c1[c]c(-c2ccccc2)ccc1 + hydrogen atom, [H] | 113.7 |

O=C(O)c1cccc(-c2ccncc2)c1

| bond | radicals formed | enthalpy of homolysis (kcal/mol) |
| --- | --- | --- |
| C-O | O=[C]c1cccc(-c2ccncc2)c1 + hydroxyl radical, [OH] | 109.8 |
| C-C | O=[C]O + [c]1cccc(-c2ccncc2)c1 | 106.7 |
| C-C | O=C(O)c1c[c]ccc1 + [c]1ccncc1 | 117.7 |
| O-H | [O]C(=O)c1cccc(-c2ccncc2)c1 + hydrogen atom, [H] | 109.8 |
| C-H | O=C(O)c1[c]ccc(-c2ccncc2)c1 + hydrogen atom, [H] | 114.2 |
| C-H | O=C(O)c1c[c]cc(-c2ccncc2)c1 + hydrogen atom, [H] | 113.2 |
| C-H | O=C(O)c1cc[c]c(-c2ccncc2)c1 + hydrogen atom, [H] | 112.8 |
| C-H | O=C(O)c1cccc(-c2[c]cncc2)c1 + hydrogen atom, [H] | 113.2 |
| C-H | O=C(O)c1cccc(-c2c[c]ncc2)c1 + hydrogen atom, [H] | 107.5 |
| C-H | O=C(O)c1[c]c(-c2ccncc2)ccc1 + hydrogen atom, [H] | 113.8 |